# Heats of reaction (computed, isolated molecules, 298.15 K, from a machine-learned potential, ±0.8 kcal/mol)

reaction: type | reaction enthalpy (kcal/mol)
CC(C)(C)CC=Cc1cccc(F)c1 + ClCl = CC(C)(CCl)CC=Cc1cccc(F)c1 + Cl: chlorination of a saturated carbon | -29.5
CC(C)(C)CC=Cc1cccc(F)c1 + O = CC(C)(C)CC(O)Cc1cccc(F)c1: addition of water to the C=C bond | -7.2
CC(C)(C)CC=Cc1cccc(F)c1 + C=CC=C = CC(C)(C)CC1CC=CCC1c1cccc(F)c1: Diels-Alder reaction with 1,3-butadiene | -34.4
CC(C)(C)CC=Cc1cccc(F)c1 + Br = CC(C)(C)CCC(Br)c1cccc(F)c1: addition of hydrogen bromide to the C=C bond | -13.4
CC(C)(C)CC=Cc1cccc(F)c1 + Cl = CC(C)(C)CCC(Cl)c1cccc(F)c1: addition of hydrogen chloride to the C=C bond | -11.1
CC(C)(C)CC=Cc1cccc(F)c1 + O = CC(C)(C)CCC(O)c1cccc(F)c1: addition of water to the C=C bond | -6.6
CC(C)(C)CC=Cc1cccc(F)c1 + C = C=Cc1cccc(F)c1 + CCC(C)(C)C: exchange of groups with methane | 6.5
CC(C)(C)CC=Cc1cccc(F)c1 + ClCl = CC(C)(C)C(Cl)C=Cc1cccc(F)c1 + Cl: chlorination of a saturated carbon | -30.0
Oc1cccc(-c2ccccc2)c1O + O[N+](=O)[O-] = O=[N+]([O-])c1ccc(O)c(O)c1-c1ccccc1 + O: nitration of the aromatic ring with nitric acid | -27.7
Oc1cccc(-c2ccccc2)c1O + ClCl = Oc1cccc(-c2ccccc2Cl)c1O + Cl: chlorination of the aromatic ring | -27.7
Oc1cccc(-c2ccccc2)c1O + O[N+](=O)[O-] = O=[N+]([O-])c1cccc(-c2cccc(O)c2O)c1 + O: nitration of the aromatic ring with nitric acid | -29.5
Oc1cccc(-c2ccccc2)c1O + ClCl = Oc1cccc(-c2cccc(Cl)c2)c1O + Cl: chlorination of the aromatic ring | -29.1